**Molecules in contact (calculated, gas phase, best geometry found, against the relaxed molecules far apart, from a machine-learned potential, ±0.1 kcal/mol)**

pair                                         energy gained on contact (kcal/mol)
CC(C)=O (acetone) with C=CC=O (acrolein)     5.4
C=C[C@@H]1CC1=O with ClC(Cl)Cl (chloroform)  5.6
CCN (ethylamine) with N (ammonia)            3.7